Bond lengths and angles, computed (gas phase, atoms numbered as in the SMILES, hydrogens last):

CC(C)(C)Oc1cnccc1/C=N\O

bond,length (Å)
C1-C2,1.520
C2-C3,1.520
C2-C4,1.516
C2-O5,1.460
O5-C6,1.367
C6:C7,1.394
C7:N8,1.332
N8:C9,1.336
C9:C10,1.387
C10:C11,1.398
C11-C12,1.469
C12=N13,1.281
N13-O14,1.397
C11:C6,1.402
C1-H15,1.089
C1-H16,1.089
C1-H17,1.090
C3-H18,1.090
C3-H19,1.090
C3-H20,1.089
C4-H21,1.089
C4-H22,1.089
C4-H23,1.089
C7-H24,1.082
C9-H25,1.082
C10-H26,1.077
C12-H27,1.081
O14-H28,0.960

angle,value (degrees)
C1-C2-C3,110.7
C1-C2-C4,110.7
C1-C2-O5,110.4
C3-C2-C4,111.0
C3-C2-O5,110.8
C4-C2-O5,103.1
C2-O5-C6,118.3
O5-C6-C7,120.5
O5-C6-C11,120.2
C7-C6-C11,119.1
C6-C7-N8,123.7
C7-N8-C9,117.0
N8-C9-C10,123.9
C9-C10-C11,119.3

CC(=O)c1ccc(Br)s1

bond,length (Å)
C1-C2,1.506
C2=O3,1.216
C2-C4,1.471
C4:C5,1.374
C5:C6,1.416
C6:C7,1.368
C7-Br8,1.865
C7:S9,1.710
S9:C4,1.722
C1-H10,1.085
C1-H11,1.090
C1-H12,1.090
C5-H13,1.079
C6-H14,1.078

angle,value (degrees)
C1-C2-O3,122.2
C1-C2-C4,117.3
O3-C2-C4,120.4
C2-C4-C5,129.4
C2-C4-S9,118.8
C5-C4-S9,111.7
C4-C5-C6,113.0
C5-C6-C7,111.0
C6-C7-Br8,126.1
C6-C7-S9,113.5
Br8-C7-S9,120.3
C7-S9-C4,90.8

FC(F)CSSCCc1ccccc1

bond,length (Å)
F1-C2,1.357
C2-F3,1.363
C2-C4,1.505
C4-S5,1.810
S5-S6,2.032
S6-C7,1.826
C7-C8,1.528
C8-C9,1.502
C9:C10,1.396
C10:C11,1.390
C11:C12,1.392
C12:C13,1.390
C13:C14,1.392
C14:C9,1.394
C2-H15,1.089
C4-H16,1.087
C4-H17,1.091
C7-H18,1.089
C7-H19,1.090
C8-H20,1.091
C8-H21,1.093
C10-H22,1.083
C11-H23,1.081
C12-H24,1.080
C13-H25,1.081
C14-H26,1.082

angle,value (degrees)
F1-C2-F3,106.7
F1-C2-C4,110.6
F3-C2-C4,109.2
C2-C4-S5,112.5
C4-S5-S6,104.3
S5-S6-C7,104.7
S6-C7-C8,113.1
C7-C8-C9,113.2
C8-C9-C10,120.1
C8-C9-C14,121.2
C10-C9-C14,118.6
C9-C10-C11,120.8
C10-C11-C12,120.1
C11-C12-C13,119.6